Conformers, computed (isolated molecules, atoms numbered as in the SMILES, hydrogens last, machine-learned potential, ±0.4 kJ/mol)

COC(=O)c1nc(NNC#N)ccc1F

conformer: shape, energy above the lowest (kJ/mol)
1: C1-O2-C3-O4 -1°; O2-C3-C5-N6 152°; N6-C7-N8-N9 8°; C7-N8-N9-C10 -105°, 0.00
2: C1-O2-C3-O4 0°; O2-C3-C5-N6 -1°; N6-C7-N8-N9 152°; C7-N8-N9-C10 -84°, 2.47
3: C1-O2-C3-O4 1°; O2-C3-C5-N6 -150°; N6-C7-N8-N9 154°; C7-N8-N9-C10 -84°, 2.72
4: C1-O2-C3-O4 -1°; O2-C3-C5-N6 150°; N6-C7-N8-N9 156°; C7-N8-N9-C10 -83°, 2.81
5: C1-O2-C3-O4 1°; O2-C3-C5-N6 -148°; N6-C7-N8-N9 -147°; C7-N8-N9-C10 -92°, 4.54

CS(=O)(=O)[C@]12CNCC[C@H]1C[C@H]1C[C@H](O)C[C@@]1(Br)N2

1: C1-S2-C5-C6 159°; C13-C14-O15-H37 -82°; hydrogen bond N7-H···O3 2.18 Å, 0.00
2: C1-S2-C5-C6 -90°; C13-C14-O15-H37 -78°; hydrogen bond N7-H···O4 2.17 Å, 13.18
3: C1-S2-C5-C6 -179°; C13-C14-O15-H37 -63°, 14.19
4: C1-S2-C5-C6 -70°; C13-C14-O15-H37 -63°; hydrogen bond N7-H···O3 2.17 Å, 22.04
5: C1-S2-C5-C6 -161°; C13-C14-O15-H37 -64°, 26.31

CS(=O)(=O)[C@]12CNCC[C@H]1C[C@H]1C[C@@H](O)C[C@@]1(Br)N2

1: C1-S2-C5-C6 26°; C13-C14-O15-H37 81°; hydrogen bond O15-H···N19 2.08 Å; hydrogen bond N19-H···O3 2.10 Å, 0.00
2: C1-S2-C5-C6 165°; C13-C14-O15-H37 -65°; hydrogen bond N7-H···O3 2.18 Å; hydrogen bond N19-H···O4 2.20 Å, 1.04
3: C1-S2-C5-C6 -91°; C13-C14-O15-H37 -67°; hydrogen bond N7-H···O4 2.15 Å, 7.26
4: C1-S2-C5-C6 30°; C13-C14-O15-H37 -172°; hydrogen bond N19-H···O3 2.16 Å, 9.18
5: C1-S2-C5-C6 29°; C13-C14-O15-H37 -77°; hydrogen bond N19-H···O3 2.16 Å, 10.23

CS(=O)(=O)[C@]12CNCC[C@H]1C[C@@H]1C[C@H](O)C[C@@]1(Br)N2

1: C1-S2-C5-C6 167°; C13-C14-O15-H37 -62°; hydrogen bond N7-H···O3 2.23 Å; hydrogen bond N19-H···O4 2.13 Å, 0.00
2: C1-S2-C5-C6 165°; C13-C14-O15-H37 172°; hydrogen bond N7-H···O4 2.22 Å; hydrogen bond N19-H···O3 2.13 Å, 15.33
3: C1-S2-C5-C6 26°; C13-C14-O15-H37 -62°; hydrogen bond N19-H···O3 1.99 Å, 18.92
4: C1-S2-C5-C6 -54°; C13-C14-O15-H37 -62°, 26.75
5: C1-S2-C5-C6 26°; C13-C14-O15-H37 176°; hydrogen bond N19-H···O3 1.99 Å, 34.04

CS(=O)(=O)[C@]12CNCC[C@H]1C[C@@H]1C[C@@H](O)C[C@]1(Br)N2

1: C1-S2-C5-C6 47°; C13-C14-O15-H37 175°; S2 on C5 axial; N19 on C5 equatorial; C11 on C10 axial; S2 on C5 equatorial; C6 on C5 axial; C9 on C10 equatorial; C13 on C12 axial; C16 on C17 equatorial; Br18 on C17 axial, 0.00
2: C1-S2-C5-C6 52°; C13-C14-O15-H37 60°; S2 on C5 axial; N19 on C5 equatorial; C11 on C10 axial; S2 on C5 equatorial; C6 on C5 axial; C9 on C10 equatorial; C13 on C12 axial; C16 on C17 equatorial; Br18 on C17 axial, 1.98
3: C1-S2-C5-C6 -60°; C13-C14-O15-H37 -168°, 18.36
4: C1-S2-C5-C6 -63°; C13-C14-O15-H37 58°, 19.36
5: C1-S2-C5-C6 -23°; C13-C14-O15-H37 -67°; hydrogen bond N19-H···O4 1.97 Å, 19.91

C=C[C@H](OC/C=C\C(=O)O)OC(F)(F)F

1: C1-C2-C3-O4 -126°; C2-C3-O4-C5 172°; C3-O4-C5-C6 -175°; O4-C5-C6-C7 177°; C6-C7-C8-O9 0°, 0.00
2: C1-C2-C3-O4 -8°; C2-C3-O4-C5 169°; C3-O4-C5-C6 -176°; O4-C5-C6-C7 177°; C6-C7-C8-O9 0°, 0.92
3: C1-C2-C3-O4 -9°; C2-C3-O4-C5 169°; C3-O4-C5-C6 -71°; O4-C5-C6-C7 154°; C6-C7-C8-O9 12°, 3.59
4: C1-C2-C3-O4 -9°; C2-C3-O4-C5 170°; C3-O4-C5-C6 -178°; O4-C5-C6-C7 178°; C6-C7-C8-O9 -180°, 7.21